Computed deprotonation enthalpies (gas phase, 298.15 K, from a machine-learned potential, ±2 kJ/mol):

O=C(CCl)c1ccccc1

| ion formed | atom | deprotonation enthalpy (kJ/mol) |
| --- | --- | --- |
| O=C([CH-]Cl)c1ccccc1 | C | 1470 |

O=C(CF)c1cccc(-c2ccccc2)c1

| ion formed | atom | deprotonation enthalpy (kJ/mol) |
| --- | --- | --- |
| O=C([CH-]F)c1cccc(-c2ccccc2)c1 | C | 1487 |

O=C(CF)c1cccc(C(F)(F)F)c1

| ion formed | atom | deprotonation enthalpy (kJ/mol) |
| --- | --- | --- |
| O=C([CH-]F)c1cccc(C(F)(F)F)c1 | C | 1465 |